Vibrations of COC1=CCC[C@H]1N, C6H11NO, computed (gas phase, harmonic)

Frequencies (harmonic, cm-1): 111, 124, 211, 218, 271, 281, 308, 395, 494, 559, 658, 680, 792, 816, 861, 906, 952, 984, 1021, 1043, 1091, 1131, 1157, 1186, 1209, 1233, 1252, 1286, 1297, 1330, 1340, 1380, 1418, 1478, 1492, 1500, 1514, 1516, 1661, 1693, 3023, 3023, 3026, 3048, 3080, 3090, 3121, 3158, 3215, 3486, 3574
Zero-point energy: 105.4 kcal/mol
Entropy at 298.15 K (vibrations below 60 cm^-1 counted as 60): 366.8 J/(mol K)
Rotational constants (GHz): 3.058, 1.813, 1.204